Heats of reaction, computed (isolated molecules, 298.15 K, ±2 to 5 kJ/mol):

reaction,type,heat of reaction (kJ/mol),ΔG (kJ/mol)
NCN1CC(CO)CC1=O ⇌ NCN1CC(C=O)CC1=O + hydrogen ([H][H]),loss of hydrogen from the alcohol,76.6,40.4
NCN1CC(CO)CC1=O ⇌ C=C1CC(=O)N(CN)C1 + water (O),loss of water,36.9,-10.7
Nc1ccc(CC(=O)N=Cc2ccccc2)cc1 + chlorine (ClCl) ⇌ Nc1ccc(CC(=O)N=Cc2ccccc2)c(Cl)c1 + hydrogen chloride (Cl),chlorination of the aromatic ring,-127.0,-121.7
Nc1ccc(CC(=O)N=Cc2ccccc2)cc1 + hydrogen ([H][H]) ⇌ Nc1ccc(CC(=O)NCc2ccccc2)cc1,hydrogenation of the C=N bond,-127.4,-89.6
O=C(COC(F)(F)F)ON=CS + methane (C) ⇌ CC(=O)ON=CS + COC(F)(F)F,exchange of groups with methane,-5.7,-18.4
O=C(COC(F)(F)F)ON=CS + methane (C) ⇌ CCOC(F)(F)F + O=CON=CS,exchange of groups with methane,6.1,-6.5
COC(=O)CC(=O)C(C)(OC(=O)Nc1[nH]nnc1N)c1ncsn1 + methylamine (CN) ⇌ CN=C(CC(=O)OC)C(C)(OC(=O)Nc1[nH]nnc1N)c1ncsn1 + water (O),imine formation with methylamine,-5.9,-3.3
COC(=O)CC(=O)C(C)(OC(=O)Nc1[nH]nnc1N)c1ncsn1 + chlorine (ClCl) ⇌ COC(=O)CC(=O)C(C)(OC(=O)Nc1[nH]nnc1N)c1nsc(Cl)n1 + hydrogen chloride (Cl),chlorination of the aromatic ring,-109.5,-105.9
C=C(C)CC(=O)N(C)C + hydrogen chloride (Cl) ⇌ CC(CCl)CC(=O)N(C)C,addition of hydrogen chloride to the C=C bond,-61.7,-14.6
C=C(C)CC(=O)N(C)C + bromine (BrBr) ⇌ CN(C)C(=O)CC(C)(Br)CBr,addition of bromine to the C=C bond,-121.6,-70.1
Cc1cccc2cc(C#N)[nH]c12 + chlorine (ClCl) ⇌ Cc1cccc2c(Cl)c(C#N)[nH]c12 + hydrogen chloride (Cl),chlorination of the aromatic ring,-110.1,-108.8
Cc1cccc2cc(C#N)[nH]c12 + water (O) ⇌ Cc1cccc2cc(C(N)=O)[nH]c12,addition of water to the C≡N bond,-92.0,-47.4
O=[N+]([O-])CNS(=O)(=O)C[N+](=O)[O-] + chlorine (ClCl) ⇌ O=[N+]([O-])CS(=O)(=O)NC(Cl)[N+](=O)[O-] + hydrogen chloride (Cl),chlorination of a saturated carbon,-90.5,-87.2
O=[N+]([O-])CNS(=O)(=O)C[N+](=O)[O-] + 3 hydrogen ([H][H]) ⇌ NCS(=O)(=O)NC[N+](=O)[O-] + 2 water (O),reduction of the nitro group with hydrogen,-478.1,-465.4
C=Cc1cc(C(=O)OC)cc(CC)n1 + chlorine (ClCl) ⇌ C=Cc1cc(C(=O)OCCl)cc(CC)n1 + hydrogen chloride (Cl),chlorination of a saturated carbon,-116.3,-112.3
C=Cc1cc(C(=O)OC)cc(CC)n1 + hydrogen chloride (Cl) ⇌ CCc1cc(C(=O)OC)cc(C(C)Cl)n1,addition of hydrogen chloride to the C=C bond,-58.9,-13.8
CC=C=COC(C)=O + water (O) ⇌ CC=C(O)COC(C)=O,addition of water to the C=C bond,-129.1,-77.7
CC=C=COC(C)=O + hydrogen chloride (Cl) ⇌ CC=C(Cl)COC(C)=O,addition of hydrogen chloride to the C=C bond,-123.5,-76.7
O=[N+]([O-])CNc1cccc(-c2ccccc2)c1 + chlorine (ClCl) ⇌ O=[N+]([O-])C(Cl)Nc1cccc(-c2ccccc2)c1 + hydrogen chloride (Cl),chlorination of a saturated carbon,-104.4,-101.8
O=[N+]([O-])CNc1cccc(-c2ccccc2)c1 + chlorine (ClCl) ⇌ O=[N+]([O-])CNc1ccc(Cl)c(-c2ccccc2)c1 + hydrogen chloride (Cl),chlorination of the aromatic ring,-113.4,-110.9
C=Cc1cc(C#N)cc(C=O)c1 + nitric acid (O[N+](=O)[O-]) ⇌ C=Cc1cc(C#N)cc(C=O)c1[N+](=O)[O-] + water (O),nitration of the aromatic ring with nitric acid,-85.6,-80.0
C=Cc1cc(C#N)cc(C=O)c1 + methane (C) ⇌ C=Cc1cc(C)cc(C#N)c1 + formaldehyde (C=O),exchange of groups with methane,45.1,36.9
CS(=O)(=O)c1cc(Br)oc1O + chlorine (ClCl) ⇌ O=S(=O)(CCl)c1cc(Br)oc1O + hydrogen chloride (Cl),chlorination of a saturated carbon,-97.1,-93.7
CS(=O)(=O)c1cc(Br)oc1O + hydrogen chloride (Cl) ⇌ CS(=O)(=O)c1cc(Cl)oc1O + hydrogen bromide (Br),exchange of bromine for chlorine,3.5,3.5